Bonds broken and formed (calculated, gas phase, 298.15 K, bond dissociation enthalpies in kcal/mol, ±0.4 kcal/mol):

CN=NCF + hydrogen bromide (Br) → CN=NCBr + hydrogen fluoride (F): ΔH -5.4 kcal/mol
  broken: C-F in CN=NCF 100.2, Br-H in hydrogen bromide (Br) 87.2
  formed: C-Br in CN=NCBr 56.5, F-H in hydrogen fluoride (F) 136.3